# Calculated electron affinities of radicals (gas phase, 298.15 K, ±0.02 eV)

radical: anion, electron affinity (eV)
[NH]CCOC(=O)NCF: [NH-]CCOC(=O)NCF, 1.020
COc1cccnc1[S]: COc1cccnc1[S-], 2.569
NCCOC(=O)[N]CF: NCCOC(=O)[N-]CF, 3.131
[NH]S(=O)(=O)c1nnsn1: [NH-]S(=O)(=O)c1nnsn1, 3.991